# Proton affinities of CC1CCC(O)C1, calculated (gas phase, 298.15 K, machine-learned potential, ±0.4 kcal/mol)

{"ion_formed": "CC1CCC([OH2+])C1", "atom": "O", "proton_affinity_kcal_per_mol": 192.6}